## Effects of one substituent, computed (gas phase, 298.15 K, machine-learned potential, ±2 kJ/mol)

### Bond dissociation enthalpy

| substituent | molecule | product | bond dissociation enthalpy (kJ/mol) |
| --- | --- | --- | --- |
| methylthio | CSc1cccc(CCF)c1 | CSc1cccc([CH]CF)c1 + [H] | 373.8 |
| methyl | Cc1cccc(CCF)c1 | Cc1cccc([CH]CF)c1 + [H] | 374.9 |
| cyclopropyl | FCCc1cccc(C2CC2)c1 | FC[CH]c1cccc(C2CC2)c1 + [H] | 375.0 |
| carbamoyl | NC(=O)c1cccc(CCF)c1 | NC(=O)c1cccc([CH]CF)c1 + [H] | 375.1 |
| 4-methylphenyl | Cc1ccc(-c2cccc(CCF)c2)cc1 | Cc1ccc(-c2cccc([CH]CF)c2)cc1 + [H] | 375.1 |
| H | FCCc1ccccc1 | FC[CH]c1ccccc1 + [H] | 375.6 |
| amino | Nc1cccc(CCF)c1 | Nc1cccc([CH]CF)c1 + [H] | 375.7 |
| oxiranyl | FCCc1cccc(C2CO2)c1 | FC[CH]c1cccc(C2CO2)c1 + [H] | 375.8 |
| phenyl | FCCc1cccc(-c2ccccc2)c1 | FC[CH]c1cccc(-c2ccccc2)c1 + [H] | 376.0 |
| chloro | FCCc1cccc(Cl)c1 | FC[CH]c1cccc(Cl)c1 + [H] | 376.0 |
| ethynyl | C#Cc1cccc(CCF)c1 | C#Cc1cccc([CH]CF)c1 + [H] | 376.4 |

| substituent | molecule | product | bond dissociation enthalpy (kJ/mol) |
| --- | --- | --- | --- |
| tert-butyl | CC(C)(C)c1cccnn1 | CC(C)(C)c1c[c]cnn1 + [H] | 463.7 |
| dimethylamino | CN(C)c1cccnn1 | CN(C)c1c[c]cnn1 + [H] | 463.9 |
| isopropyl | CC(C)c1cccnn1 | CC(C)c1c[c]cnn1 + [H] | 464.2 |
| ethyl | CCc1cccnn1 | CCc1c[c]cnn1 + [H] | 464.6 |
| aminomethyl | NCc1cccnn1 | NCc1c[c]cnn1 + [H] | 464.8 |
| methyl | Cc1cccnn1 | Cc1c[c]cnn1 + [H] | 464.8 |
| cyclopropyl | c1cnnc(C2CC2)c1 | [c]1cnnc(C2CC2)c1 + [H] | 465.0 |
| phenyl | c1ccc(-c2cccnn2)cc1 | [c]1cnnc(-c2ccccc2)c1 + [H] | 465.4 |
| H | c1ccnnc1 | [c]1ccnnc1 + [H] | 465.4 |
| vinyl | C=Cc1cccnn1 | C=Cc1c[c]cnn1 + [H] | 465.4 |
| benzyl | c1ccc(Cc2cccnn2)cc1 | [c]1cnnc(Cc2ccccc2)c1 + [H] | 465.5 |
| amino | Nc1cccnn1 | Nc1c[c]cnn1 + [H] | 465.8 |
| methylthio | CSc1cccnn1 | CSc1c[c]cnn1 + [H] | 466.6 |
| ethynyl | C#Cc1cccnn1 | C#Cc1c[c]cnn1 + [H] | 466.6 |
| mercapto | Sc1cccnn1 | Sc1c[c]cnn1 + [H] | 467.1 |
| methoxy | COc1cccnn1 | COc1c[c]cnn1 + [H] | 467.2 |
| acetyl | CC(=O)c1cccnn1 | CC(=O)c1c[c]cnn1 + [H] | 467.2 |
| bromo | Brc1cccnn1 | Brc1c[c]cnn1 + [H] | 467.3 |
| methoxycarbonyl | COC(=O)c1cccnn1 | COC(=O)c1c[c]cnn1 + [H] | 467.6 |
| chloro | Clc1cccnn1 | Clc1c[c]cnn1 + [H] | 467.8 |
| acetamido | CC(=O)Nc1cccnn1 | CC(=O)Nc1c[c]cnn1 + [H] | 468.3 |
| formyl | O=Cc1cccnn1 | O=Cc1c[c]cnn1 + [H] | 468.3 |
| hydroxymethyl | OCc1cccnn1 | OCc1c[c]cnn1 + [H] | 468.6 |
| hydroxy | Oc1cccnn1 | Oc1c[c]cnn1 + [H] | 468.6 |
| acetoxy | CC(=O)Oc1cccnn1 | CC(=O)Oc1c[c]cnn1 + [H] | 468.6 |
| carbamoyl | NC(=O)c1cccnn1 | NC(=O)c1c[c]cnn1 + [H] | 468.8 |
| methylsulfonyl | CS(=O)(=O)c1cccnn1 | CS(=O)(=O)c1c[c]cnn1 + [H] | 469.0 |
| fluoro | Fc1cccnn1 | Fc1c[c]cnn1 + [H] | 469.3 |
| trifluoromethyl | FC(F)(F)c1cccnn1 | FC(F)(F)c1c[c]cnn1 + [H] | 469.8 |
| cyano | N#Cc1cccnn1 | N#Cc1c[c]cnn1 + [H] | 469.9 |
| carboxy | O=C(O)c1cccnn1 | O=C(O)c1c[c]cnn1 + [H] | 471.4 |
| nitro | O=[N+]([O-])c1cccnn1 | O=[N+]([O-])c1c[c]cnn1 + [H] | 471.8 |

### Deprotonation enthalpy

| substituent | molecule | product | deprotonation enthalpy (kJ/mol) |
| --- | --- | --- | --- |
| carbamoyl | CC(=O)CCCC(N)=O | CC(=O)[CH-]CCC(N)=O | 1460.6 |
| acetamido | CC(=O)CCCNC(C)=O | CC(=O)[CH-]CCNC(C)=O | 1461.4 |
| methylsulfonyl | CC(=O)CCCS(C)(=O)=O | CC(=O)[CH-]CCS(C)(=O)=O | 1474.6 |
| 2-hydroxyethyl | CC(=O)CCCCCO | CC(=O)[CH-]CCCCO | 1476.9 |
| hydroxymethyl | CC(=O)CCCCO | CC(=O)[CH-]CCCO | 1477.5 |
| nitro | CC(=O)CCC[N+](=O)[O-] | CC(=O)[CH-]CC[N+](=O)[O-] | 1481.9 |
| hydroxy | CC(=O)CCCO | CC(=O)[CH-]CCO | 1484.4 |
| cyano | CC(=O)CCCC#N | CC(=O)[CH-]CCC#N | 1491.5 |
| bromo | CC(=O)CCCBr | CC(=O)[CH-]CCBr | 1494.5 |
| trifluoromethyl | CC(=O)CCCC(F)(F)F | CC(=O)[CH-]CCC(F)(F)F | 1497.3 |
| chloro | CC(=O)CCCCl | CC(=O)[CH-]CCCl | 1499.6 |
| dimethoxyphosphoryloxy | COP(=O)(OC)OCCCC(C)=O | COP(=O)(OC)OCC[CH-]C(C)=O | 1499.8 |
| formyl | CC(=O)CCCC=O | CC(=O)[CH-]CCC=O | 1501.8 |
| acetoxy | CC(=O)CCCOC(C)=O | CC(=O)[CH-]CCOC(C)=O | 1503.5 |
| mercapto | CC(=O)CCCS | CC(=O)[CH-]CCS | 1504.5 |
| fluoro | CC(=O)CCCF | CC(=O)[CH-]CCF | 1509.5 |
| 2-oxopropyl | CC(=O)CCCCC(C)=O | CC(=O)[CH-]CCCC(C)=O | 1510.1 |
| methylthio | CSCCCC(C)=O | CSCC[CH-]C(C)=O | 1514.5 |
| phenyl | CC(=O)CCCc1ccccc1 | CC(=O)[CH-]CCc1ccccc1 | 1517.4 |
| methoxycarbonyl | COC(=O)CCCC(C)=O | COC(=O)CC[CH-]C(C)=O | 1517.7 |
| propargyl | C#CCCCCC(C)=O | C#CCCC[CH-]C(C)=O | 1517.9 |
| isopropyl | CC(=O)CCCC(C)C | CC(=O)[CH-]CCC(C)C | 1520.8 |
| benzyl | CC(=O)CCCCc1ccccc1 | CC(=O)[CH-]CCCc1ccccc1 | 1521.4 |
| ethynyl | C#CCCCC(C)=O | C#CCC[CH-]C(C)=O | 1521.4 |
| tert-butyl | CC(=O)CCCC(C)(C)C | CC(=O)[CH-]CCC(C)(C)C | 1523.1 |
| aminomethyl | CC(=O)CCCCN | CC(=O)[CH-]CCCN | 1524.3 |
| methoxy | COCCCC(C)=O | COCC[CH-]C(C)=O | 1524.7 |
| vinyl | C=CCCCC(C)=O | C=CCC[CH-]C(C)=O | 1525.3 |
| amino | CC(=O)CCCN | CC(=O)[CH-]CCN | 1526.5 |
| cyclopropyl | CC(=O)CCCC1CC1 | CC(=O)[CH-]CCC1CC1 | 1529.3 |
| ethyl | CCCCCC(C)=O | CCCC[CH-]C(C)=O | 1529.7 |
| dimethylamino | CC(=O)CCCN(C)C | CC(=O)[CH-]CCN(C)C | 1533.1 |
| methyl | CCCCC(C)=O | CCC[CH-]C(C)=O | 1533.9 |
| H | CCCC(C)=O | CC[CH-]C(C)=O | 1536.8 |